# Torsional energies, calculated (isolated molecules, the rest relaxed at each angle, atoms numbered as in the SMILES, hydrogens last, machine-learned potential, ±0.4 kJ/mol)

## O=C1C=C(c2ccc(F)cc2)C(=O)O1

| C3-C4-C5-C6 angle (degrees) | relative energy (kJ/mol) |
| --- | --- |
| 0 | 0 |
| 30 | 1 |
| 60 | 10 |
| 90 | 18 |
| 120 | 10 |
| 150 | 1 |
| 180 | 0 |
| 210 | 1 |
| 240 | 10 |
| 270 | 18 |
| 300 | 10 |
| 330 | 1 |

## O=CS

| O1-C2-S3-H5 angle (degrees) | relative energy (kJ/mol) |
| --- | --- |
| 0 | 0 |
| 30 | 9 |
| 60 | 29 |
| 90 | 40 |
| 120 | 29 |
| 150 | 11 |
| 180 | 3 |
| 210 | 11 |
| 240 | 29 |
| 270 | 40 |
| 300 | 29 |
| 330 | 9 |

## CC(C)[C@@H](O)Cl

| C1-C2-C4-O5 angle (degrees) | relative energy (kJ/mol) |
| --- | --- |
| 0 | 20 |
| 30 | 9 |
| 60 | 1 |
| 90 | 12 |
| 120 | 21 |
| 150 | 7 |
| 180 | 0 |
| 210 | 16 |
| 240 | 30 |
| 270 | 15 |
| 300 | 1 |
| 330 | 9 |

## C=CCCC#Cc1cccs1

| C2-C3-C4-C5 angle (degrees) | relative energy (kJ/mol) |
| --- | --- |
| 0 | 18 |
| 30 | 9 |
| 60 | 0 |
| 90 | 7 |
| 120 | 14 |
| 150 | 6 |
| 180 | 1 |
| 210 | 6 |
| 240 | 14 |
| 270 | 7 |
| 300 | 0 |
| 330 | 9 |

## 1,3-butadiene, C=CC=C

| C1-C2-C3-C4 angle (degrees) | relative energy (kJ/mol) |
| --- | --- |
| 0 | 15 |
| 30 | 12 |
| 60 | 16 |
| 90 | 25 |
| 120 | 22 |
| 150 | 7 |
| 180 | 0 |
| 210 | 7 |
| 240 | 22 |
| 270 | 25 |
| 300 | 16 |
| 330 | 12 |

## F[C@H]1CC[C@@H](Oc2ccccc2)CC1

| C4-C5-O6-C7 angle (degrees) | relative energy (kJ/mol) |
| --- | --- |
| 0 | 22 |
| 30 | 19 |
| 60 | 17 |
| 90 | 19 |
| 120 | 22 |
| 150 | 15 |
| 180 | 2 |
| 210 | 1 |
| 240 | 7 |
| 270 | 1 |
| 300 | 2 |
| 330 | 14 |